# Computed bond dissociation enthalpies (gas phase, 298.15 K, some bonds left out, ±1.8 kJ/mol)

## CC(Br)N=O

bond,radicals formed,bond dissociation enthalpy (kJ/mol)
C-C,[CH3] + O=N[CH]Br,259
C-Br,C[CH]N=O + [Br],159
C-N,C[CH]Br + [N]=O,154
C-H,[CH2]C(Br)N=O + [H],418
C-H,C[C](Br)N=O + [H],299

## CC(C#N)N=O

bond,radicals formed,bond dissociation enthalpy (kJ/mol)
C-C,[CH3] + N#C[CH]N=O,253
C-C,C[CH]N=O + [C]#N,353
C-N,C[CH]C#N + [N]=O,114
C-H,C[C](C#N)N=O + [H],281

## CC(C)(C)C(CBr)N=O

bond,radicals formed,bond dissociation enthalpy (kJ/mol)
C-C,C[C](C)C + O=N[CH]CBr,234
C-C,CC(C)(C)[CH]N=O + [CH2]Br,239
C-N,CC(C)(C)[CH]CBr + [N]=O,143
C-H,[CH2]C(C)(C)C(CBr)N=O + [H],427
C-H,CC(C)(C)[C](CBr)N=O + [H],280
C-H,CC(C)(C)C([CH]Br)N=O + [H],410